# Dissociation curves (calculated, gas phase, molecules kept rigid in the shapes that they have in contact, zero with the same shapes far apart, from a machine-learned potential, ±0.4 kJ/mol)

## methyl formate, COC=O and [SiH4], O···Si

distance (Å): interaction energy (kJ/mol)
2.71: -3
2.91: -8
3.11: -9
3.31: -9
3.51: -7
3.81: -6
4.11: -4
4.61: -2
5.11: -1
6.11: 0
7.11: 0
9.11: 0

## NC(Cl)Cl and ethylene, C=C, Cl···C

3.40: -9
3.60: -13
3.80: -14
4.00: -13
4.20: -12
4.50: -9
4.80: -7
5.30: -4
5.80: -2
6.80: -1
7.80: 0
9.80: 0

## F/C=C/OCBr and hydrogen sulfide, S, Br···S

3.81: -9
4.01: -13
4.21: -14
4.41: -13
4.61: -12
4.91: -9
5.21: -7
5.71: -4
6.21: -3
7.21: -1
8.21: 0
10.21: 0

## chlorine, ClCl and cyclopentadiene, C1=CCC=C1, Cl···C

2.58: -7
2.78: -14
2.98: -16
3.18: -15
3.38: -13
3.68: -10
3.98: -7
4.48: -4
4.98: -2
5.98: -1
6.98: 0
8.98: 0